## Heats of reaction, calculated (gas phase, 298.15 K, ±0.7 kcal/mol)

reaction: type | heat of reaction (kcal/mol) | ΔG (kcal/mol)
CC(=O)COc1c(O)c[nH]c1Cl + C → CC(C)=O + COc1c(O)c[nH]c1Cl: exchange of groups with methane | 6.4 | 2.9
CC(=O)COc1c(O)c[nH]c1Cl + [H][H] → CC(O)COc1c(O)c[nH]c1Cl: hydrogenation of the C=O bond | -15.3 | -5.8
CC(=O)COc1ccnnc1 + C → CC(C)=O + COc1ccnnc1: exchange of groups with methane | 2.1 | -0.4
CC(=O)COc1ccnnc1 + O → CC(O)(O)COc1ccnnc1: hydration of the carbonyl group | -7.3 | 4.6